Heats of reaction, calculated (isolated molecules, 298.15 K, machine-learned potential, ±0.6 kcal/mol)

reaction,heat of reaction (kcal/mol),Gibbs energy of reaction (kcal/mol)
NCOC(=O)C(N)Cl + O ⇌ NC(Cl)C(=O)O + NCO,5.0,3.7
NCOC(=O)C(N)Cl + C ⇌ CC(=O)OCN + NCCl,1.6,-1.4
NCOC(=O)C(N)Cl + O ⇌ NCOC(=O)C(N)O + Cl,2.3,2.8
NCOC(=O)C(N)Cl + ClCl ⇌ NCOC(=O)C(N)(Cl)Cl + Cl,-24.2,-23.4
NCOC(=O)C(N)Cl + ClCl ⇌ NC(Cl)OC(=O)C(N)Cl + Cl,-27.2,-26.4
NCOC(=O)C(N)Cl + C ⇌ CC(N)Cl + NCOC=O,4.5,2.5
ON=Cc1c[nH]cn1 + ClCl ⇌ ON=Cc1c[nH]c(Cl)n1 + Cl,-27.1,-26.7
ON=Cc1c[nH]cn1 + ClCl ⇌ ON=Cc1nc[nH]c1Cl + Cl,-23.2,-22.6
ON=Cc1c[nH]cn1 + O[N+](=O)[O-] ⇌ O=[N+]([O-])c1[nH]cnc1C=NO + O,-23.6,-21.8
ON=Cc1c[nH]cn1 + O[N+](=O)[O-] ⇌ O=[N+]([O-])c1nc(C=NO)c[nH]1 + O,-25.7,-24.3
ON=Cc1c[nH]cn1 + [H][H] ⇌ ONCc1c[nH]cn1,-11.0,-3.1
ON=Cc1c[nH]cn1 + C ⇌ C=NO + Cc1c[nH]cn1,9.3,6.8
CC(C)CCC(F)(F)F + C ⇌ CCCC(C)C + FC(F)F,10.7,8.8
CC(C)CCC(F)(F)F + C ⇌ CCC + CCCC(F)(F)F,4.0,2.1
CC(C)CCC(F)(F)F + ClCl ⇌ CC(C)(Cl)CCC(F)(F)F + Cl,-33.3,-32.2
CC(C)CCC(F)(F)F + ClCl ⇌ CC(C)C(Cl)CC(F)(F)F + Cl,-28.7,-27.5
O=NOc1ccc(S)o1 + ClCl ⇌ O=NOc1oc(S)cc1Cl + Cl,-25.4,-25.0
O=NOc1ccc(S)o1 + O[N+](=O)[O-] ⇌ O=NOc1oc(S)cc1[N+](=O)[O-] + O,-26.9,-25.3
O=NOc1ccc(S)o1 + O ⇌ Oc1ccc(S)o1 + O=NO,2.0,1.4
O=NOc1ccc(S)o1 + O[N+](=O)[O-] ⇌ O=NOc1cc([N+](=O)[O-])c(S)o1 + O,-28.0,-26.2
O=NOc1ccc(S)o1 + ClCl ⇌ O=NOc1cc(Cl)c(S)o1 + Cl,-25.1,-25.1
CS[SiH2]CCC#N + ClCl ⇌ CS[SiH2]C(Cl)CC#N + Cl,-26.5,-25.4
CS[SiH2]CCC#N + C ⇌ CC#N + CC[SiH2]SC,1.9,0.7
CS[SiH2]CCC#N + O ⇌ CS[SiH2]CCC(N)=O,-19.0,-6.8
CS[SiH2]CCC#N + C ⇌ C#N + CCC[SiH2]SC,9.7,9.2
CS[SiH2]CCC#N + ClCl ⇌ CS[SiH2]CC(Cl)C#N + Cl,-24.2,-23.2
CP(C)(=O)C=CCC=O + NO ⇌ CP(C)(=O)C=CCC=NO + O,-13.0,-12.1
CP(C)(=O)C=CCC=O + ClCl ⇌ CP(=O)(C=CCC=O)CCl + Cl,-24.0,-24.1
CP(C)(=O)C=CCC=O + ClCl ⇌ CP(C)(=O)C=CC(Cl)C=O + Cl,-26.7,-26.8
CP(C)(=O)C=CCC=O + Br ⇌ CP(C)(=O)CC(Br)CC=O,-18.4,-7.0
CP(C)(=O)C=CCC=O + O ⇌ CP(C)(=O)CC(O)CC=O,-15.9,-4.2
CP(C)(=O)C=CCC=O + OO ⇌ CP(C)(=O)C=CCC(=O)O + O,-87.5,-86.8
CP(C)(=O)C=CCC=O + [H][H] ⇌ CP(C)(=O)CCCC=O,-29.8,-21.3
CP(C)(=O)C=CCC=O + Br ⇌ CP(C)(=O)C(Br)CCC=O,-17.4,-5.9
O=CCOC(=O)CS + C ⇌ CCS + O=CCOC=O,7.8,5.9
O=CCOC(=O)CS + ClCl ⇌ O=CC(Cl)OC(=O)CS + Cl,-26.0,-26.1
O=CCOC(=O)CS + [H][H] ⇌ O=C(CS)OCCO,-20.0,-11.0
O=CCOC(=O)CS + NO ⇌ O=C(CS)OCC=NO + O,-13.2,-12.0
O=CCOC(=O)CS + OO ⇌ O=C(O)COC(=O)CS + O,-88.2,-86.9
O=CCOC(=O)CS + ClCl ⇌ O=CCOC(=O)C(S)Cl + Cl,-24.4,-23.5
O=CCOC(=O)CS + O ⇌ O=C(O)CS + O=CCO,1.2,-0.3
O=CCOC(=O)CS + C#N ⇌ N#CC(O)COC(=O)CS,-14.4,-2.9
CN(C)C(=O)C(=O)Br + O ⇌ CNC + O=C(O)C(=O)Br,11.8,11.5
CN(C)C(=O)C(=O)Br + C ⇌ CC(=O)Br + CN(C)C=O,-2.9,-4.8
CN(C)C(=O)C(=O)Br + C ⇌ CC(=O)N(C)C + O=CBr,2.6,0.6
CN(C)C(=O)C(=O)Br + Cl ⇌ CN(C)C(=O)C(=O)Cl + Br,1.3,1.3
CN(C)C(=O)C(=O)Br + ClCl ⇌ CN(CCl)C(=O)C(=O)Br + Cl,-28.3,-27.2